Calculated bond strengths (gas phase, 298.15 K, some bonds left out, ±0.4 kcal/mol)

**CC(=O)C=C(O)Br**

bond	radicals formed	bond dissociation enthalpy (kcal/mol)
O-H	CC(=O)C=C([O])Br + hydrogen atom ([H])	87.8
C-C	methyl radical ([CH3]) + O=[C]C=C(O)Br	90.2
C-H	[CH2]C(=O)C=C(O)Br + hydrogen atom ([H])	95.8
C-C	acetyl radical (C[C]=O) + [CH]=C(O)Br	108.3
C-H	CC(=O)[C]=C(O)Br + hydrogen atom ([H])	117.6
C-O	CC(=O)C=[C]Br + hydroxyl radical ([OH])	117.6

**BCOC**

bond	radicals formed	bond dissociation enthalpy (kcal/mol)
C-O	B[CH2] + methoxy radical (C[O])	74.9
C-H	B[CH]OC + hydrogen atom ([H])	76.9
C-H	BCO[CH2] + hydrogen atom ([H])	96.0
C-B	[BH2] + [CH2]OC	98.1
B-H	[BH]COC + hydrogen atom ([H])	105.1

**CC(=O)OC(O)S**

bond	radicals formed	bond dissociation enthalpy (kcal/mol)
C-S	CC(=O)O[CH]O + sulfanyl radical ([SH])	71.3
C-O	CC([O])=O + O[CH]S	86.0
S-H	CC(=O)OC(O)[S] + hydrogen atom ([H])	88.0
C-H	CC(=O)O[C](O)S + hydrogen atom ([H])	95.1
C-C	methyl radical ([CH3]) + O=[C]OC(O)S	95.8
C-O	CC(=O)O[CH]S + hydroxyl radical ([OH])	96.3
C-H	[CH2]C(=O)OC(O)S + hydrogen atom ([H])	98.5
O-H	CC(=O)OC([O])S + hydrogen atom ([H])	104.1

**OB(O)CCCF**

bond	radicals formed	bond dissociation enthalpy (kcal/mol)
C-C	[CH2]B(O)O + [CH2]CF	86.6
C-C	[CH2]CB(O)O + [CH2]F	91.5
C-H	OB(O)[CH]CCF + hydrogen atom ([H])	95.3
C-H	OB(O)C[CH]CF + hydrogen atom ([H])	96.4
C-H	OB(O)CC[CH]F + hydrogen atom ([H])	100.3
C-B	O[B]O + [CH2]CCF	104.1
C-F	[CH2]CCB(O)O + fluorine atom ([F])	113.6
O-H	[O]B(O)CCCF + hydrogen atom ([H])	115.1
B-O	hydroxyl radical ([OH]) + O[B]CCCF	149.8